Calculated positions (Å) and forces (eV/Å, ±0.009), distorted molecules. Atoms in the order of the SMILES, hydrogens last

## C=C[C@@H]1N[C@@H]1C=C

Energy above the relaxed shape: 2.985 eV

16
positions, forces
C 2.258 0.964 1.100 2.540 4.149 2.036
C 1.199 0.384 0.731 -2.765 -5.423 -3.168
C -0.186 0.922 0.603 3.497 -2.021 0.870
N -1.080 -0.272 0.924 -4.147 4.984 2.392
C -1.044 0.445 -0.446 -3.984 1.238 0.706
C -0.758 -0.496 -1.504 -0.804 -6.941 3.508
C -0.810 -1.969 -1.328 1.213 5.322 -1.108
H 3.264 0.572 1.169 -0.294 -0.064 -0.004
H 2.032 2.004 1.426 1.084 -0.426 -0.101
H 1.309 -0.730 0.399 -0.506 1.996 0.504
H -0.194 1.899 1.029 -1.054 0.613 0.293
H -1.976 0.397 1.587 2.898 -2.941 -2.487
H -1.954 1.232 -0.615 2.097 -2.114 0.093
H -0.501 -0.146 -2.388 1.145 1.563 -4.131
H -0.989 -2.310 -0.311 -0.051 -0.322 -0.502
H -0.376 -2.563 -2.173 -0.870 0.387 1.098

Bond to hydrogen, length, relaxed length, force on H away from its neighbour:
C1–H8 1.082 1.079 -0.250
C1–H9 1.113 1.082 -0.648
C2–H10 1.168 1.082 -2.095
C3–H11 1.066 1.084 0.687
N4–H12 1.300 1.012 -4.779
C5–H13 1.215 1.085 -2.953
C6–H14 0.985 1.083 4.562
C7–H15 1.087 1.081 -0.360
C7–H16 1.120 1.080 -1.370

## CC(=O)O[C@@H]1C=C1N(C)C

Energy above the relaxed shape: 1.643 eV

21
positions, forces
C 2.094 -1.415 -2.577 2.191 -0.937 0.251
C 1.618 -0.399 -1.591 1.044 -3.417 2.200
O 1.324 0.727 -1.780 -0.468 1.427 -0.260
O 1.652 -1.031 -0.311 -0.453 3.348 -0.917
C 1.288 0.002 0.728 -2.734 -5.461 0.461
C 0.577 -0.670 1.939 1.943 2.084 -2.448
C -0.086 0.073 1.132 -2.680 -0.411 0.117
N -1.350 0.373 0.781 -1.178 2.069 -1.537
C -2.471 0.233 1.730 1.556 -4.683 -1.173
C -1.462 1.545 -0.164 -3.522 0.700 3.770
H 1.542 -2.369 -2.559 0.215 0.574 0.202
H 2.076 -0.981 -3.537 -0.335 0.383 -1.230
H 3.234 -1.651 -2.414 -2.215 0.387 0.126
H 1.844 0.818 0.796 2.986 2.995 -0.110
H 0.816 -1.227 2.732 0.522 -1.840 2.654
H -2.292 -0.836 2.222 -0.540 2.214 -0.795
H -2.519 0.933 2.490 -0.011 1.684 1.344
H -3.395 0.146 1.155 0.097 0.268 0.153
H -0.570 1.593 -0.669 1.562 0.163 -1.804
H -1.560 2.501 0.513 0.251 -1.379 -1.291
H -2.461 1.498 -0.718 1.767 -0.168 0.287

Bond to hydrogen, length, relaxed length, force on H away from its neighbour:
C1–H11 1.102 1.088 -0.601
C1–H12 1.054 1.084 1.284
C1–H13 1.176 1.088 -2.208
C5–H14 0.990 1.085 4.139
C6–H15 0.998 1.072 3.260
C9–H16 1.190 1.086 -2.398
C9–H17 1.034 1.095 2.128
C9–H18 1.092 1.088 -0.184
C10–H19 1.026 1.084 2.253
C10–H20 1.176 1.096 -1.886
C10–H21 1.143 1.089 -1.676